Geometry (calculated, gas phase, Å, at the energy minimum)

36
C11H14N4O6S
O -2.0910 0.4548 -1.2468
N 0.9239 -0.2718 -1.7247
O -1.3103 1.6671 1.4816
O -1.7962 0.6407 -3.4241
H -1.4035 -2.1718 1.2390
C -0.4303 0.9737 0.9808
H 3.3621 -1.2092 -2.0795
N -3.1256 0.3495 -0.2523
H -2.2965 -1.7165 3.2864
S 5.9654 -0.9989 -0.7402
H 0.2114 0.4438 -1.7755
H 0.0860 -0.8249 0.2165
O -3.8915 0.6327 -2.6186
H 0.7323 2.5334 0.6363
H 1.1338 -0.6319 -2.6414
H 2.9340 1.8133 1.7892
C 3.0412 1.1529 0.9392
H -4.2182 0.5736 -1.6935
H -2.8688 1.0745 0.4221
C -2.9431 -0.9563 0.3872
C 3.2782 -0.5435 -1.2298
O -3.5941 -0.3615 2.4278
H 5.6473 -1.5874 -1.8968
H -1.7544 -0.0055 3.1712
C 4.2720 0.5851 0.6552
C 1.9243 0.8973 0.1493
C -2.5798 0.5854 -2.5264
N -0.4915 -0.3884 0.9205
H 5.1304 0.8022 1.2743
C -1.6835 -1.1213 1.2793
N 0.6918 1.5480 0.4324
C -2.2696 -0.8181 2.6703
C 2.0418 0.0501 -0.9617
O -4.0001 -1.1727 1.2736
H -3.0148 -1.7213 -0.3840
C 4.3866 -0.2773 -0.4368

Structure: Nc1cc(S)ccc1NC(=O)N[C@H]1COO[C@H]1NOC(=O)O

16
C5H5F2N3S
N 0.4644 -0.8508 1.0149
N -0.8444 0.0350 -0.7768
C 1.2829 0.2107 0.9138
H 2.3365 -0.8507 2.6249
S 2.6456 0.2966 2.0125
H -1.1814 1.9098 -2.2842
H -1.1639 -2.7074 1.0746
C -1.4695 -2.0475 0.2667
H 0.1418 2.8927 -1.8011
F -2.7386 -1.6325 0.4906
C 1.0887 1.2159 -0.0127
F -1.4721 -2.7442 -0.8945
C -0.5457 -0.8581 0.1547
N -0.2860 1.9876 -1.8373
H 1.7588 2.0606 -0.0833
C -0.0173 1.0824 -0.8627

Structure: Nc1cc(S)nc(C(F)F)n1